## Conformers (calculated, gas phase, atoms numbered as in the SMILES, hydrogens last, from a machine-learned potential, ±0.4 kJ/mol)

### C=C(C)C/C([SiH3])=N/C

conformer: shape | relative energy (kJ/mol)
1: C1-C2-C4-C5 109°; C2-C4-C5-Si6 -72° | 0.00
2: C1-C2-C4-C5 -22°; C2-C4-C5-Si6 -66° | 1.32
3: C1-C2-C4-C5 -112°; C2-C4-C5-Si6 -174° | 7.13

### C=C(C)C/C([SiH3])=N\C

1: C1-C2-C4-C5 -108°; C2-C4-C5-Si6 61° | 0.00
2: C1-C2-C4-C5 -11°; C2-C4-C5-Si6 -94° | 0.52
3: C1-C2-C4-C5 -11°; C2-C4-C5-Si6 -89° | 0.98

### C=C/C(CF)=N\C

1: C1-C2-C3-C4 3°; C2-C3-C4-F5 58° | 0.00
2: C1-C2-C3-C4 141°; C2-C3-C4-F5 -44° | 7.31
3: C1-C2-C3-C4 0°; C2-C3-C4-F5 -179° | 11.42

15
C=C/C(CF)=N\C conformer 1, 0.00 kJ/mol
C -0.011 -1.141 -1.838
C -0.373 -0.211 -0.948
C 0.294 -0.007 0.346
C 1.494 -0.849 0.687
F 2.496 -0.696 -0.264
N -0.080 0.809 1.258
C -1.268 1.622 1.038
H -0.552 -1.252 -2.766
H 0.829 -1.799 -1.673
H -1.210 0.434 -1.176
H 1.878 -0.528 1.650
H 1.235 -1.908 0.718
H -1.122 2.317 0.209
H -1.463 2.199 1.936
H -2.147 1.011 0.823

15
C=C/C(CF)=N\C conformer 2, 7.31 kJ/mol
C -0.755 -1.795 -0.261
C 0.345 -1.051 -0.393
C 0.538 0.298 0.178
C 1.919 0.569 0.713
F 2.376 -0.514 1.451
N -0.277 1.278 0.229
C -1.596 1.190 -0.366
H -0.803 -2.791 -0.676
H -1.617 -1.444 0.289
H 1.208 -1.470 -0.898
H 2.622 0.717 -0.110
H 1.897 1.449 1.348
H -1.678 0.445 -1.159
H -1.855 2.171 -0.757
H -2.323 0.950 0.411

15
C=C/C(CF)=N\C conformer 3, 11.42 kJ/mol
C -0.486 -1.270 -1.692
C -0.040 -0.201 -1.022
C -0.061 -0.067 0.445
C -0.640 -1.230 1.215
F -0.628 -1.006 2.565
N 0.366 0.936 1.104
C 0.935 2.068 0.386
H -0.439 -1.304 -2.771
H -0.904 -2.135 -1.197
H 0.368 0.629 -1.580
H -1.673 -1.404 0.908
H -0.061 -2.133 1.015
H 1.814 1.778 -0.192
H 1.238 2.817 1.110
H 0.211 2.523 -0.293

### C=C/C(Cc1ccc(C#N)cc1)=N/C

1: C1-C2-C3-C4 -2°; C2-C3-C4-C5 78°; C3-C4-C5-C6 30° | 0.00
2: C1-C2-C3-C4 8°; C2-C3-C4-C5 -104°; C3-C4-C5-C6 36° | 1.17
3: C1-C2-C3-C4 -8°; C2-C3-C4-C5 102°; C3-C4-C5-C6 156° | 1.26
4: C1-C2-C3-C4 171°; C2-C3-C4-C5 74°; C3-C4-C5-C6 37° | 9.32
5: C1-C2-C3-C4 175°; C2-C3-C4-C5 68°; C3-C4-C5-C6 -138° | 9.41